A distorted molecule: calculated positions (Å) and forces (kcal/mol/Å, ±0.2); atoms in the order of the SMILES, hydrogens last

CC(=O)N/N=C\C=C/Cl

Energy above the relaxed shape: 57.8 kcal/mol

atom x y z Fx Fy Fz
C1 -2.465 1.594 0.899 -100.7 -49.4 -79.3
C2 -2.090 0.126 0.664 -1.0 2.3 22.0
O3 -2.806 -0.811 0.917 -17.5 -4.8 -1.8
N4 -0.812 -0.201 0.215 -105.7 -52.1 33.1
N5 0.100 0.636 0.043 -156.7 145.1 64.5
C6 1.118 0.345 -0.427 292.7 -8.0 -102.9
C7 1.629 -0.999 -0.644 85.8 -48.9 -9.4
C8 3.034 -1.285 -0.998 -111.6 35.8 16.2
Cl9 4.218 -0.036 -1.374 -21.3 -25.6 6.0
H10 -3.621 1.705 1.275 72.3 -9.1 -28.5
H11 -2.207 2.111 -0.050 -19.1 -1.7 9.5
H12 -1.828 1.995 1.526 68.9 44.2 82.7
H13 -0.685 -1.190 0.125 0.0 -11.9 -2.6
H14 1.893 1.242 -0.642 -38.2 -51.4 11.5
H15 0.986 -1.911 -0.309 35.3 35.7 -22.7
H16 3.250 -2.318 -1.198 16.8 -0.2 1.6